# Calculated enthalpies of homolysis (gas phase, 298.15 K, some bonds left out, machine-learned potential, ±0.5 kcal/mol)

## CCc1cc2ccc(C(C)C)cc2o1

{"bond": "C-C", "radicals_formed": "methyl radical, [CH3] + [CH2]c1cc2ccc(C(C)C)cc2o1", "enthalpy_of_homolysis_kcal_per_mol": 74.3}
{"bond": "C-C", "radicals_formed": "ethyl radical, [CH2]C + CC(C)c1ccc2c[c]oc2c1", "enthalpy_of_homolysis_kcal_per_mol": 112.2}
{"bond": "C-C", "radicals_formed": "CCc1cc2cc[c]cc2o1 + isopropyl radical, C[CH]C", "enthalpy_of_homolysis_kcal_per_mol": 100.8}
{"bond": "C-C", "radicals_formed": "C[CH]c1ccc2cc(CC)oc2c1 + methyl radical, [CH3]", "enthalpy_of_homolysis_kcal_per_mol": 75.7}
{"bond": "C-H", "radicals_formed": "[CH2]Cc1cc2ccc(C(C)C)cc2o1 + hydrogen atom, [H]", "enthalpy_of_homolysis_kcal_per_mol": 102.2}
{"bond": "C-H", "radicals_formed": "C[CH]c1cc2ccc(C(C)C)cc2o1 + hydrogen atom, [H]", "enthalpy_of_homolysis_kcal_per_mol": 84.3}
{"bond": "C-H", "radicals_formed": "CCc1[c]c2ccc(C(C)C)cc2o1 + hydrogen atom, [H]", "enthalpy_of_homolysis_kcal_per_mol": 119.9}
{"bond": "C-H", "radicals_formed": "CCc1cc2[c]cc(C(C)C)cc2o1 + hydrogen atom, [H]", "enthalpy_of_homolysis_kcal_per_mol": 113.0}
{"bond": "C-H", "radicals_formed": "CCc1cc2c[c]c(C(C)C)cc2o1 + hydrogen atom, [H]", "enthalpy_of_homolysis_kcal_per_mol": 112.4}
{"bond": "C-H", "radicals_formed": "CCc1cc2ccc([C](C)C)cc2o1 + hydrogen atom, [H]", "enthalpy_of_homolysis_kcal_per_mol": 86.5}
{"bond": "C-H", "radicals_formed": "[CH2]C(C)c1ccc2cc(CC)oc2c1 + hydrogen atom, [H]", "enthalpy_of_homolysis_kcal_per_mol": 101.6}
{"bond": "C-H", "radicals_formed": "CCc1cc2ccc(C(C)C)[c]c2o1 + hydrogen atom, [H]", "enthalpy_of_homolysis_kcal_per_mol": 114.7}

## CCSCCN

{"bond": "C-C", "radicals_formed": "methyl radical, [CH3] + [CH2]SCCN", "enthalpy_of_homolysis_kcal_per_mol": 82.1}
{"bond": "C-S", "radicals_formed": "ethyl radical, [CH2]C + NCC[S]", "enthalpy_of_homolysis_kcal_per_mol": 72.7}
{"bond": "C-S", "radicals_formed": "CC[S] + [CH2]CN", "enthalpy_of_homolysis_kcal_per_mol": 74.3}
{"bond": "C-C", "radicals_formed": "[CH2]SCC + [CH2]N", "enthalpy_of_homolysis_kcal_per_mol": 75.1}
{"bond": "C-N", "radicals_formed": "[CH2]CSCC + amino radical, [NH2]", "enthalpy_of_homolysis_kcal_per_mol": 85.4}
{"bond": "C-H", "radicals_formed": "[CH2]CSCCN + hydrogen atom, [H]", "enthalpy_of_homolysis_kcal_per_mol": 101.3}
{"bond": "C-H", "radicals_formed": "C[CH]SCCN + hydrogen atom, [H]", "enthalpy_of_homolysis_kcal_per_mol": 92.6}
{"bond": "C-H", "radicals_formed": "CCS[CH]CN + hydrogen atom, [H]", "enthalpy_of_homolysis_kcal_per_mol": 93.4}
{"bond": "C-H", "radicals_formed": "CCSC[CH]N + hydrogen atom, [H]", "enthalpy_of_homolysis_kcal_per_mol": 89.8}
{"bond": "N-H", "radicals_formed": "CCSCC[NH] + hydrogen atom, [H]", "enthalpy_of_homolysis_kcal_per_mol": 100.5}

## CC(=O)NC(CC(F)F)N=O

{"bond": "C-C", "radicals_formed": "methyl radical, [CH3] + O=[C]NC(CC(F)F)N=O", "enthalpy_of_homolysis_kcal_per_mol": 90.1}
{"bond": "C-N", "radicals_formed": "acetyl radical, C[C]=O + [NH]C(CC(F)F)N=O", "enthalpy_of_homolysis_kcal_per_mol": 94.9}
{"bond": "C-N", "radicals_formed": "CC([NH])=O + O=N[CH]CC(F)F", "enthalpy_of_homolysis_kcal_per_mol": 66.6}
{"bond": "C-C", "radicals_formed": "CC(=O)N[CH]N=O + [CH2]C(F)F", "enthalpy_of_homolysis_kcal_per_mol": 60.5}
{"bond": "C-F", "radicals_formed": "CC(=O)NC(C[CH]F)N=O + fluorine atom, [F]", "enthalpy_of_homolysis_kcal_per_mol": 120.2}
{"bond": "C-N", "radicals_formed": "CC(=O)N[CH]CC(F)F + [N]=O", "enthalpy_of_homolysis_kcal_per_mol": 32.9}
{"bond": "C-H", "radicals_formed": "[CH2]C(=O)NC(CC(F)F)N=O + hydrogen atom, [H]", "enthalpy_of_homolysis_kcal_per_mol": 98.4}
{"bond": "C-H", "radicals_formed": "CC(=O)N[C](CC(F)F)N=O + hydrogen atom, [H]", "enthalpy_of_homolysis_kcal_per_mol": 70.4}
{"bond": "C-H", "radicals_formed": "CC(=O)NC([CH]C(F)F)N=O + hydrogen atom, [H]", "enthalpy_of_homolysis_kcal_per_mol": 102.2}
{"bond": "C-H", "radicals_formed": "CC(=O)NC(C[C](F)F)N=O + hydrogen atom, [H]", "enthalpy_of_homolysis_kcal_per_mol": 101.9}

## CC(C)C1CCCC(C(N)=O)O1

{"bond": "C-C", "radicals_formed": "methyl radical, [CH3] + C[CH]C1CCCC(C(N)=O)O1", "enthalpy_of_homolysis_kcal_per_mol": 88.9}
{"bond": "C-C", "radicals_formed": "isopropyl radical, C[CH]C + NC(=O)C1CCC[CH]O1", "enthalpy_of_homolysis_kcal_per_mol": 86.8}
{"bond": "C-C", "radicals_formed": "CC(C)C1CCC[CH]O1 + N[C]=O", "enthalpy_of_homolysis_kcal_per_mol": 86.7}
{"bond": "C-N", "radicals_formed": "CC(C)C1CCCC([C]=O)O1 + amino radical, [NH2]", "enthalpy_of_homolysis_kcal_per_mol": 102.2}
{"bond": "C-H", "radicals_formed": "[CH2]C(C)C1CCCC(C(N)=O)O1 + hydrogen atom, [H]", "enthalpy_of_homolysis_kcal_per_mol": 101.7}
{"bond": "C-H", "radicals_formed": "C[C](C)C1CCCC(C(N)=O)O1 + hydrogen atom, [H]", "enthalpy_of_homolysis_kcal_per_mol": 97.5}
{"bond": "C-H", "radicals_formed": "CC(C)[C]1CCCC(C(N)=O)O1 + hydrogen atom, [H]", "enthalpy_of_homolysis_kcal_per_mol": 95.7}
{"bond": "C-H", "radicals_formed": "CC(C)C1[CH]CCC(C(N)=O)O1 + hydrogen atom, [H]", "enthalpy_of_homolysis_kcal_per_mol": 100.3}
{"bond": "C-H", "radicals_formed": "CC(C)C1C[CH]CC(C(N)=O)O1 + hydrogen atom, [H]", "enthalpy_of_homolysis_kcal_per_mol": 99.0}
{"bond": "C-H", "radicals_formed": "CC(C)C1CC[CH]C(C(N)=O)O1 + hydrogen atom, [H]", "enthalpy_of_homolysis_kcal_per_mol": 102.4}
{"bond": "N-H", "radicals_formed": "CC(C)C1CCCC(C([NH])=O)O1 + hydrogen atom, [H]", "enthalpy_of_homolysis_kcal_per_mol": 116.0}